Bond dissociation enthalpy by substituent, computed (gas phase, 298.15 K, ±2 kJ/mol)

| substituent | molecule | product | bond dissociation enthalpy (kJ/mol) |
| --- | --- | --- | --- |
| H | C1=C(C2CCC2)CCC1 | [CH]1C=C(C2CCC2)CC1 + [H] | 353 |
| trimethylsilyl | C[Si](C)(C)C1CCC=C1C1CCC1 | C[Si](C)(C)C1C[CH]C=C1C1CCC1 + [H] | 349 |
| methylthio | CSC1CCC=C1C1CCC1 | CSC1C[CH]C=C1C1CCC1 + [H] | 352 |
| hydroxy | OC1CCC=C1C1CCC1 | OC1C[CH]C=C1C1CCC1 + [H] | 355 |
| carboxymethyl | O=C(O)CC1CCC=C1C1CCC1 | O=C(O)CC1C[CH]C=C1C1CCC1 + [H] | 353 |
| 4-methylphenyl | Cc1ccc(C2CCC=C2C2CCC2)cc1 | Cc1ccc(C2C[CH]C=C2C2CCC2)cc1 + [H] | 353 |